## Conformers, calculated (gas phase, atoms numbered as in the SMILES, hydrogens last, ±0.4 kJ/mol)

### CS(=O)(=O)[C@@]1(Cl)C[C@@H]([C@H](N)O)c2snnc2[C@@H]1C(N)=O

conformer  shape                                                                                                                              relative energy (kJ/mol)
1          C1-S2-C5-Cl6 38°; C7-C8-C9-N10 -59°; C8-C9-N10-H28 80°; C8-C9-O11-H30 169°; C16-C17-C18-N19 31°; hydrogen bond N19-H···N15 1.93 Å  0.0
2          C1-S2-C5-Cl6 25°; C7-C8-C9-N10 59°; C8-C9-N10-H28 -48°; C8-C9-O11-H30 166°; C16-C17-C18-N19 38°; hydrogen bond N19-H···N15 1.96 Å  11.8
3          C1-S2-C5-Cl6 40°; C7-C8-C9-N10 -53°; C8-C9-N10-H28 172°; C8-C9-O11-H30 -167°; C16-C17-C18-N19 129°                                 12.9
4          C1-S2-C5-Cl6 40°; C7-C8-C9-N10 -53°; C8-C9-N10-H28 -57°; C8-C9-O11-H30 69°; C16-C17-C18-N19 130°                                   15.6

### CS(=O)(=O)[C@@]1(Cl)C[C@@H]([C@H](N)O)c2snnc2[C@H]1C(N)=O

conformer  shape                                                                                                                                  relative energy (kJ/mol)
1          C1-S2-C5-Cl6 -47°; C7-C8-C9-N10 68°; C8-C9-N10-H28 -24°; C8-C9-O11-H30 154°; C16-C17-C18-N19 -135°; hydrogen bond N10-H···O20 2.17 Å   0.0
2          C1-S2-C5-Cl6 -45°; C7-C8-C9-N10 -177°; C8-C9-N10-H28 157°; C8-C9-O11-H30 20°; C16-C17-C18-N19 -137°; hydrogen bond O11-H···O20 1.92 Å  1.2
3          C1-S2-C5-Cl6 -47°; C7-C8-C9-N10 78°; C8-C9-N10-H28 -48°; C8-C9-O11-H30 -178°; C16-C17-C18-N19 -134°; hydrogen bond N10-H···O20 2.23 Å  10.0
4          C1-S2-C5-Cl6 69°; C7-C8-C9-N10 -170°; C8-C9-N10-H28 -79°; C8-C9-O11-H30 -175°; C16-C17-C18-N19 42°; hydrogen bond N19-H···O11 2.13 Å   11.8
5          C1-S2-C5-Cl6 -151°; C7-C8-C9-N10 -175°; C8-C9-N10-H28 -177°; C8-C9-O11-H30 65°; C16-C17-C18-N19 -83°                                   13.1